Calculated reaction enthalpies from bond strengths (isolated molecules, 298.15 K, bond dissociation enthalpies in kJ/mol, ±1.9 kJ/mol):

CCC=NC + Cl → CN=CCl + CC; broken C-C in CCC=NC 373.0, Cl-H in Cl 431.1; formed C-Cl in CN=CCl 362.1, C-H in CC 422.8; ΔH 804.1 - 784.9 = 19.2 kJ/mol

CCC=NCBr + F → CCF + C=NCBr; broken C-C in CCC=NCBr 384.7, F-H in F 570.3; formed C-F in CCF 473.2, C-H in C=NCBr 411.2; ΔH 955.0 - 884.4 = 70.6 kJ/mol

CCC=NCCF + O → CCC=NCO + CF; broken C-C in CCC=NCCF 340.0, O-H in O 496.4; formed C-O in CCC=NCO 356.8, C-H in CF 422.7; ΔH 836.4 - 779.5 = 56.9 kJ/mol

CCC=NC[SiH3] + CCl → C[SiH3] + CCC=NCCl; broken Si-C in CCC=NC[SiH3] 306.2, C-Cl in CCl 349.7; formed Si-C in C[SiH3] 371.7, C-Cl in CCC=NCCl 302.9; ΔH 655.9 - 674.6 = -18.7 kJ/mol